**Computed conformers (isolated molecules, atoms numbered as in the SMILES, hydrogens last, from a machine-learned potential, ±0.1 kcal/mol)**

CC(=O)[C@@H]1S[C@]1(N)F

conformer: shape, ΔE (kcal/mol)
- 1: C1-C2-C4-S5 15°; S5-C6-N7-H13 163°, 0.00
- 2: C1-C2-C4-S5 43°; S5-C6-N7-H13 -77°, 0.94
- 3: C1-C2-C4-S5 39°; S5-C6-N7-H13 152°, 2.01

O=[N+]([O-])c1cccc(S(=O)(=O)NCF)c1

- 1: O1-N2-C4-C5 -2°; C7-C8-S9-O10 157°; C8-S9-N12-C13 76°; S9-N12-C13-F14 -78°, 0.00
- 2: O1-N2-C4-C5 -2°; C7-C8-S9-O10 -152°; C8-S9-N12-C13 74°; S9-N12-C13-F14 -80°, 0.11
- 3: O1-N2-C4-C5 1°; C7-C8-S9-O10 -17°; C8-S9-N12-C13 -107°; S9-N12-C13-F14 -81°, 2.39

COC[C@@H]1C=CCC[C@@H]1c1ccccc1

- 1: C1-O2-C3-C4 178°; O2-C3-C4-C5 66°; C8-C9-C10-C11 -33°, 0.00
- 2: C1-O2-C3-C4 -174°; O2-C3-C4-C5 -174°; C8-C9-C10-C11 102°, 0.35
- 3: C1-O2-C3-C4 -179°; O2-C3-C4-C5 -57°; C8-C9-C10-C11 160°, 0.54
- 4: C1-O2-C3-C4 177°; O2-C3-C4-C5 -68°; C8-C9-C10-C11 99°, 0.72

O=C(O)c1ccc(C(=O)O)o1

- 1: O1-C2-O3-H12 0°; O1-C2-C4-C5 0°; C6-C7-C8-O9 0°; C7-C8-O10-H15 -180°, 0.00
- 2: O1-C2-O3-H12 0°; O1-C2-C4-C5 -179°; C6-C7-C8-O9 -1°; C7-C8-O10-H15 180°, 0.21
- 3: O1-C2-O3-H12 0°; O1-C2-C4-C5 179°; C6-C7-C8-O9 180°; C7-C8-O10-H15 -180°, 0.58
- 4: O1-C2-O3-H12 -180°; O1-C2-C4-C5 0°; C6-C7-C8-O9 180°; C7-C8-O10-H15 -180°, 1.49
- 5: O1-C2-O3-H12 0°; O1-C2-C4-C5 0°; C6-C7-C8-O9 0°; C7-C8-O10-H15 0°, 1.69

Cc1ccc(COCN(C)C)cc1

- 1: C4-C5-C6-O7 -48°; C5-C6-O7-C8 -70°; C6-O7-C8-N9 174°; O7-C8-N9-C10 -65°, 0.00
- 2: C4-C5-C6-O7 -41°; C5-C6-O7-C8 -71°; C6-O7-C8-N9 174°; O7-C8-N9-C10 -64°, 0.02
- 3: C4-C5-C6-O7 164°; C5-C6-O7-C8 -178°; C6-O7-C8-N9 -179°; O7-C8-N9-C10 -63°, 0.69
- 4: C4-C5-C6-O7 142°; C5-C6-O7-C8 178°; C6-O7-C8-N9 -69°; O7-C8-N9-C10 170°, 1.22

C=C[C@@H](N=C=O)C1CCC1

- 1: C1-C2-C3-N4 -4°; C2-C3-N4-C5 140°; C2-C3-C7-C8 66°, 0.00
- 2: C1-C2-C3-N4 122°; C2-C3-N4-C5 64°; C2-C3-C7-C8 68°, 0.59
- 3: C1-C2-C3-N4 128°; C2-C3-N4-C5 -101°; C2-C3-C7-C8 172°, 0.89
- 4: C1-C2-C3-N4 122°; C2-C3-N4-C5 60°; C2-C3-C7-C8 -55°, 1.32
- 5: C1-C2-C3-N4 118°; C2-C3-N4-C5 29°; C2-C3-C7-C8 -173°, 1.62